Computed bond dissociation enthalpy by substituent (isolated molecules, 298.15 K, ±0.02 eV)

substituent: molecule; product; bond dissociation enthalpy (eV)
ethynyl: C#CCCc1cccc(C=C)c1; C#C[CH2] + [CH2]c1cccc(C=C)c1; 2.888
phenyl: C=Cc1cccc(CCc2ccccc2)c1; [CH2]c1cccc(C=C)c1 + [CH2]c1ccccc1; 2.905
mercapto: C=Cc1cccc(CCS)c1; [CH2]c1cccc(C=C)c1 + [CH2]S; 3.130
acetamido: C=Cc1cccc(CCNC(C)=O)c1; [CH2]c1cccc(C=C)c1 + [CH2]NC(C)=O; 3.162
chloro: C=Cc1cccc(CCCl)c1; [CH2]c1cccc(C=C)c1 + [CH2]Cl; 3.327
ethyl: C=Cc1cccc(CCCC)c1; [CH2]c1cccc(C=C)c1 + [CH2]CC; 3.345
hydroxymethyl: C=Cc1cccc(CCCO)c1; [CH2]c1cccc(C=C)c1 + [CH2]CO; 3.394
benzyl: C=Cc1cccc(CCCc2ccccc2)c1; [CH2]c1cccc(C=C)c1 + [CH2]Cc1ccccc1; 3.438

hydroxymethyl: N#CCc1cccc(CCO)c1; N#CCc1[c]c(CCO)ccc1 + [H]; 4.871
dimethylphosphino: CP(C)Cc1cccc(CC#N)c1; CP(C)Cc1[c]c(CC#N)ccc1 + [H]; 4.889
carboxymethyl: N#CCc1cccc(CCC(=O)O)c1; N#CCc1[c]c(CCC(=O)O)ccc1 + [H]; 4.897
H: Cc1cccc(CC#N)c1; Cc1[c]c(CC#N)ccc1 + [H]; 4.897
phenyl: N#CCc1cccc(Cc2ccccc2)c1; N#CCc1[c]c(Cc2ccccc2)ccc1 + [H]; 4.898
mercapto: N#CCc1cccc(CS)c1; N#CCc1[c]c(CS)ccc1 + [H]; 4.940

ethyl: CCC(O)(CC(F)(F)F)OC; CCC(O)([CH]C(F)(F)F)OC + [H]; 4.479
4-methylphenyl: COC(O)(CC(F)(F)F)c1ccc(C)cc1; COC(O)([CH]C(F)(F)F)c1ccc(C)cc1 + [H]; 4.481
H: COC(O)CC(F)(F)F; COC(O)[CH]C(F)(F)F + [H]; 4.491
4-aminophenyl: COC(O)(CC(F)(F)F)c1ccc(N)cc1; COC(O)([CH]C(F)(F)F)c1ccc(N)cc1 + [H]; 4.492
methylthio: COC(O)(CC(F)(F)F)SC; COC(O)([CH]C(F)(F)F)SC + [H]; 4.497
vinyl: C=CC(O)(CC(F)(F)F)OC; C=CC(O)([CH]C(F)(F)F)OC + [H]; 4.508